Bonds broken and formed (computed, isolated molecules, 298.15 K, bond dissociation enthalpies in kJ/mol, ±3 kJ/mol):

CC(C)(C)COc1cccc([N+](=O)[O-])c1 + methane, C → Cc1cccc([N+](=O)[O-])c1 + CC(C)(C)CO; broken C-O in CC(C)(C)COc1cccc([N+](=O)[O-])c1 430.6, C-H in methane, C 438.0; formed C-C in Cc1cccc([N+](=O)[O-])c1 436.6, O-H in CC(C)(C)CO 435.0; ΔH 868.6 - 871.6 = -3.0 kJ/mol